## Bond lengths and angles, computed (isolated molecules, atoms numbered as in the SMILES, hydrogens last)

### CC(=O)CC(=O)c1cccc(CO)c1

bond     length (Å)
C1-C2    1.502
C2=O3    1.211
C2-C4    1.525
C4-C5    1.524
C5=O6    1.215
C5-C7    1.489
C7:C8    1.395
C8:C9    1.387
C9:C10   1.391
C10:C11  1.394
C11-C12  1.511
C12-O13  1.411
C11:C14  1.389
C14:C7   1.397
C1-H15   1.090
C1-H16   1.085
C1-H17   1.091
C4-H18   1.088
C4-H19   1.086
C8-H20   1.080
C9-H21   1.081
C10-H22  1.083
C12-H23  1.090
C12-H24  1.094
O13-H25  0.960
C14-H26  1.079

angle        value (degrees)
C1-C2-O3     122.9
C1-C2-C4     115.8
O3-C2-C4     121.3
C2-C4-C5     109.3
C4-C5-O6     119.7
C4-C5-C7     118.7
O6-C5-C7     121.5
C5-C7-C8     118.4
C5-C7-C14    121.6
C8-C7-C14    119.9
C7-C8-C9     119.7
C8-C9-C10    120.1
C9-C10-C11   120.7
C10-C11-C12  120.0

### C=CO[C@@H](/C=C/OC(F)(F)F)c1ccc(N)cc1

bond     length (Å)
C1=C2    1.333
C2-O3    1.357
O3-C4    1.429
C4-C5    1.499
C5=C6    1.325
C6-O7    1.387
O7-C8    1.346
C8-F9    1.317
C8-F10   1.334
C8-F11   1.335
C4-C12   1.507
C12:C13  1.392
C13:C14  1.387
C14:C15  1.397
C15-N16  1.395
C15:C17  1.396
C17:C18  1.388
C18:C12  1.391
C1-H19   1.078
C1-H20   1.078
C2-H21   1.081
C4-H22   1.096
C5-H23   1.082
C6-H24   1.080
C13-H25  1.081
C14-H26  1.082
N16-H27  1.006
N16-H28  1.006
C17-H29  1.082
C18-H30  1.083

angle       value (degrees)
C1-C2-O3    128.4
C2-O3-C4    116.9
O3-C4-C5    105.1
O3-C4-C12   112.4
C5-C4-C12   113.8
C4-C5-C6    123.3
C5-C6-O7    119.1
C6-O7-C8    115.5
O7-C8-F9    107.9
O7-C8-F10   112.3
O7-C8-F11   112.3
F9-C8-F10   108.7
F9-C8-F11   108.6
F10-C8-F11  106.9